Relaxed molecules, computed positions (pm). Atoms in the order of the SMILES, hydrogens last

atom x y z
N1 313.2 -66.0 208.0
C2 233.8 11.4 174.1
C3 136.4 102.8 125.5
C4 86.5 192.1 209.7
O5 41.1 272.0 279.8
C6 85.9 94.3 -17.4
C7 13.4 -36.0 -43.5
C8 -120.8 -61.2 28.4
C9 -172.1 -127.5 -101.4
C10 -60.5 -53.1 -178.1
H11 170.6 105.8 -85.2
H12 18.2 178.1 -35.7
H13 81.0 -120.1 -26.8
H14 -119.8 -120.3 119.6
H15 -172.4 33.1 47.5
H16 -154.4 -234.8 -100.3
H17 -275.1 -108.5 -130.7
H18 -95.8 43.3 -215.1
H19 -9.2 -105.5 -258.3

Bonds of each atom but hydrogen, with their lengths:
N1: C2 115.9
C2: N1 115.9, C3 142.1
C3: C2 142.1, C4 132.5, C6 151.8
C4: C3 132.5, O5 115.6
O5: C4 115.6
C6: C3 151.8, C7 151.4, H11 109.1, H12 109.3
C7: C6 151.4, C8 154.3, C10 154.5, H13 109.2
C8: C7 154.3, C9 154.5, H14 108.7, H15 109.2
C9: C8 154.5, C10 154.5, H16 108.8, H17 108.8
C10: C7 154.5, C9 154.5, H18 109.1, H19 108.7

Double bonds: C3=C4, C4=O5
Triple bond: N1#C2

SMILES: N#CC(=C=O)CC1CCC1


atom x y z
O1 53.7 387.0 39.6
C2 -9.6 300.3 -53.8
C3 42.4 160.7 -44.0
C4 -34.7 54.7 -15.7
C5 16.0 -81.0 -4.9
C6 -60.3 -188.1 23.6
Si7 8.5 -359.5 37.5
H8 42.0 349.1 126.8
H9 -118.2 300.8 -40.8
H10 12.7 342.7 -151.7
H11 149.1 147.5 -58.6
H12 -141.3 68.9 -0.2
H13 122.7 -93.6 -21.1
H14 -166.5 -170.9 39.0
H15 153.8 -353.8 11.6
H16 -14.9 -414.7 172.5
H17 -55.3 -450.3 -59.9

Bonds of each atom but hydrogen, with their lengths:
O1: C2 142.3, H8 95.8
C2: O1 142.3, C3 149.3, H9 109.4, H10 109.0
C3: C2 149.3, C4 134.1, H11 108.5
C4: C3 134.1, C5 145.3, H12 108.7
C5: C4 145.3, C6 134.6, H13 108.7
C6: C5 134.6, Si7 185.2, H14 108.7
Si7: C6 185.2, H15 147.7, H16 147.7, H17 147.7

Double bonds: C3=C4, C5=C6

C3=C4 E: C2 and C5 on opposite sides
C5=C6 E: C4 and Si7 on opposite sides

SMILES: OC/C=C/C=C/[SiH3]


atom x y z
F1 235.3 189.7 -282.5
C2 167.2 97.6 -214.3
C3 78.0 130.8 -121.3
C4 6.2 27.2 -49.5
N5 -79.8 57.8 39.7
C6 -144.9 -49.0 106.7
C7 -77.6 -123.2 212.8
O8 -102.5 -183.4 84.8
H9 192.8 -3.5 -243.0
H10 57.7 234.3 -98.1
H11 27.9 -76.9 -74.0
H12 -252.2 -36.4 111.3
H13 -134.5 -164.8 294.9
H14 26.4 -100.3 232.5

Bonds of each atom but hydrogen, with their lengths:
F1: C2 133.3
C2: F1 133.3, C3 133.1, H9 108.2
C3: C2 133.1, C4 145.1, H10 108.0
C4: C3 145.1, N5 127.6, H11 109.1
N5: C4 127.6, C6 141.9
C6: N5 141.9, C7 145.9, O8 142.6, H12 108.1
C7: C6 145.9, O8 143.6, H13 108.2, H14 108.3
O8: C6 142.6, C7 143.6

Double bonds: C2=C3, C4=N5

C2=C3 E: F1 and C4 on opposite sides
C4=N5 E: C3 and C6 on opposite sides

SMILES: F/C=C/C=N/[C@@H]1CO1


atom x y z
C1 87.3 209.1 134.5
C2 169.2 87.4 101.1
O3 285.8 94.5 69.3
C4 97.7 -46.8 106.6
C5 8.6 -63.8 -13.0
C6 -122.8 -81.8 -0.4
O7 -214.0 -101.5 -100.6
C8 -163.6 -125.5 -226.7
F9 -114.1 -10.0 -282.6
H10 146.1 298.9 118.6
H11 -2.7 211.6 73.2
H12 55.3 203.9 238.7
H13 174.4 -124.0 109.0
H14 38.2 -53.0 197.9
H15 55.3 -58.6 -110.5
H16 -172.0 -83.1 95.8
H17 -246.7 -159.2 -287.8
H18 -81.9 -197.7 -223.3

Bonds of each atom but hydrogen, with their lengths:
C1: C2 150.4, H10 108.5, H11 108.9, H12 109.1
C2: C1 150.4, O3 121.1, C4 152.2
O3: C2 121.1
C4: C2 152.2, C5 150.1, H13 108.9, H14 109.2
C5: C4 150.1, C6 133.2, H15 108.2
C6: C5 133.2, O7 136.9, H16 108.1
O7: C6 136.9, C8 137.9
C8: O7 137.9, F9 137.5, H17 108.5, H18 109.1
F9: C8 137.5

Double bonds: C2=O3, C5=C6

C5=C6 E: C4 and O7 on opposite sides

SMILES: CC(=O)C/C=C/OCF


atom x y z
C1 131.3 195.3 161.0
O2 126.2 84.0 73.0
C3 26.4 -10.5 104.0
C4 35.3 -118.6 -4.1
C5 -5.1 -71.1 -141.0
C6 86.5 -6.4 -223.9
C7 48.7 38.7 -349.8
C8 -81.6 19.8 -394.5
C9 -173.7 -44.5 -312.6
C10 -135.6 -89.7 -186.7
O11 44.1 -63.2 232.9
C12 162.6 -138.7 252.0
C13 -110.5 54.9 101.8
C14 -193.0 71.7 221.2
O15 -220.8 -31.8 126.3
H16 40.6 255.6 154.7
H17 145.7 163.4 264.2
H18 216.1 255.2 129.0
H19 -29.3 -200.5 27.8
H20 138.2 -154.5 -6.8
H21 187.6 9.2 -188.6
H22 121.0 88.5 -413.0
H23 -111.1 54.8 -492.5
H24 -275.2 -59.7 -346.6
H25 -207.8 -138.7 -122.7
H26 249.3 -87.0 210.7
H27 174.7 -149.3 359.4
H28 154.4 -237.7 207.3
H29 -124.3 122.4 18.0
H30 -265.9 151.7 223.4
H31 -154.9 36.8 316.0

Bonds of each atom but hydrogen, with their lengths:
C1: O2 142.0, H16 109.1, H17 109.0, H18 108.6
O2: C1 142.0, C3 140.9
C3: O2 140.9, C4 153.1, O11 140.4, C13 151.7
C4: C3 153.1, C5 150.4, H19 109.1, H20 109.0
C5: C4 150.4, C6 139.5, C10 139.5
C6: C5 139.5, C7 139.0, H21 108.2
C7: C6 139.0, C8 139.0, H22 108.2
C8: C7 139.0, C9 139.0, H23 108.2
C9: C8 139.0, C10 139.1, H24 108.1
C10: C5 139.5, C9 139.1, H25 108.2
O11: C3 140.4, C12 141.8
C12: O11 141.8, H26 109.1, H27 108.6, H28 108.9
C13: C3 151.7, C14 146.1, O15 142.4, H29 108.5
C14: C13 146.1, O15 143.1, H30 108.3, H31 108.0
O15: C13 142.4, C14 143.1

Aromatic bonds: C5:C6, C5:C10, C6:C7, C7:C8, C8:C9, C9:C10

SMILES: COC(Cc1ccccc1)(OC)[C@@H]1CO1


atom x y z
C1 300.5 47.9 105.5
O2 172.8 -8.3 138.5
C3 106.5 -59.9 34.1
O4 148.1 -62.0 -78.6
C5 -26.4 -111.4 79.9
O6 -88.7 -207.9 -3.3
C7 -149.0 -79.5 4.8
C8 -149.1 3.0 -118.4
C9 -223.5 128.9 -119.8
O10 -276.5 12.3 -182.7
H11 288.6 128.1 33.1
H12 365.3 -28.6 63.5
H13 340.6 85.7 198.6
H14 -33.9 -129.2 186.4
H15 -242.0 -76.6 60.7
H16 -64.7 -10.7 -184.7
H17 -276.1 160.5 -30.6
H18 -192.5 207.7 -187.2

Bonds of each atom but hydrogen, with their lengths:
C1: O2 143.4, H11 108.7, H12 108.7, H13 108.2
O2: C1 143.4, C3 134.0
C3: O2 134.0, O4 120.2, C5 149.7
O4: C3 120.2
C5: C3 149.7, O6 141.8, C7 147.3, H14 108.2
O6: C5 141.8, C7 142.1
C7: C5 147.3, O6 142.1, C8 148.3, H15 108.5
C8: C7 148.3, C9 146.2, O10 143.0, H16 108.2
C9: C8 146.2, O10 142.7, H17 108.3, H18 108.2
O10: C8 143.0, C9 142.7

Double bond: C3=O4

SMILES: COC(=O)[C@@H]1O[C@@H]1[C@@H]1CO1